A distorted molecule: computed positions (Å) and forces (eV/Å, ±0.009); atoms in the order of the SMILES, hydrogens last

COC(CN)OC

Energy above the relaxed shape: 1.216 eV

atom  x (Å)   y (Å)   z (Å)   Fx (eV/Å)  Fy (eV/Å)  Fz (eV/Å)
C1    0.895   0.487   -1.453  4.304      0.151      -2.472
O2    0.307   -0.618  -0.934  -1.215     -1.174     1.658
C3    -0.256  -0.351  0.321   -0.777     1.205      0.513
C4    -1.381  0.685   0.277   -0.316     1.840      -1.862
N5    -2.394  0.324   -0.718  2.155      1.707      -3.418
O6    0.663   0.116   1.235   -0.645     1.905      -0.687
C7    1.669   -0.736  1.566   -1.510     -0.609     5.707
H8    1.670   0.990   -0.803  -0.970     -0.595     -0.267
H9    1.534   0.005   -2.312  -1.232     1.485      1.115
H10   0.234   1.246   -1.818  -0.548     0.299      -0.371
H11   -0.726  -1.240  0.674   -0.010     -1.268     0.096
H12   -1.018  1.738   -0.105  -0.305     -1.978     1.298
H13   -1.930  0.810   1.238   0.853      -0.133     -0.520
H14   -2.912  -0.434  -0.482  -1.903     -2.697     1.323
H15   -1.994  0.018   -1.688  -0.489     1.058      2.521
H16   1.153   -1.613  2.054   0.896      0.128      -0.604
H17   2.213   -0.254  2.439   -0.341     -0.485     -1.283
H18   2.308   -1.026  0.846   2.053      -0.840     -2.747